Bonds broken and formed (calculated, isolated molecules, 298.15 K, bond dissociation enthalpies in kJ/mol, ±1.9 kJ/mol)

CCC(=O)NCN + F -> CCC(=O)NCF + N
Broken: C-N in CCC(=O)NCN 347, F-H in F 570
Formed: C-F in CCC(=O)NCF 455, N-H in N 449
ΔH = 917 - 904 = 13 kJ/mol